Calculated reaction energies (gas phase, 298.15 K, ±0.8 kcal/mol):

reaction: reaction enthalpy (kcal/mol)
CCNS(=O)(=O)c1ccccc1 + ClCl (chlorine) → O=S(=O)(NCCCl)c1ccccc1 + Cl (hydrogen chloride): -28.6
CCNS(=O)(=O)c1ccccc1 + ClCl (chlorine) → CCNS(=O)(=O)c1cccc(Cl)c1 + Cl (hydrogen chloride): -28.5
CCc1cccc(S(=O)(=O)NC)c1 + O[N+](=O)[O-] (nitric acid) → CCc1cccc(S(=O)(=O)NC)c1[N+](=O)[O-] + O (water): -24.5
CCc1cccc(S(=O)(=O)NC)c1 + ClCl (chlorine) → CCc1cc(Cl)cc(S(=O)(=O)NC)c1 + Cl (hydrogen chloride): -28.7
CCc1cccc(S(=O)(=O)NCBr)c1 + O[N+](=O)[O-] (nitric acid) → CCc1cc([N+](=O)[O-])cc(S(=O)(=O)NCBr)c1 + O (water): -28.5
CCc1cccc(S(=O)(=O)NCBr)c1 + ClCl (chlorine) → CCc1ccc(Cl)c(S(=O)(=O)NCBr)c1 + Cl (hydrogen chloride): -22.9
CCc1cccc(S(=O)(=O)NCC#N)c1 + O[N+](=O)[O-] (nitric acid) → CCc1cccc(S(=O)(=O)NCC#N)c1[N+](=O)[O-] + O (water): -22.4
CCc1cccc(S(=O)(=O)NCC#N)c1 + O (water) → CCc1cccc(S(=O)(=O)NCC(N)=O)c1: -21.6